## Calculated isomers of C12H21P (isolated molecules, 298.15 K, from a machine-learned potential, ±1 kJ/mol)

isomer	enthalpy above the lowest of these (kJ/mol)
CP(C)[C@H]1CCC=C[C@@H]1C1CCC1	0.0
CP(C)[C@H]1CCC=C[C@H]1C1CCC1	5.1